Conformers of N[C@H](Cl)C(=O)NCC=O (computed, isolated molecules, atoms numbered as in the SMILES, hydrogens last, ±0.1 kcal/mol)

| conformer | shape | ΔE (kcal/mol) |
| --- | --- | --- |
| 1 | H10-N1-C2-Cl3 75°; N1-C2-C4-O5 27°; C2-C4-N6-C7 -173°; C4-N6-C7-C8 172°; N6-C7-C8-O9 -1° | 0.00 |
| 2 | H10-N1-C2-Cl3 -69°; N1-C2-C4-O5 167°; C2-C4-N6-C7 -177°; C4-N6-C7-C8 -180°; N6-C7-C8-O9 -1° | 1.95 |
| 3 | H10-N1-C2-Cl3 76°; N1-C2-C4-O5 22°; C2-C4-N6-C7 -172°; C4-N6-C7-C8 -80°; N6-C7-C8-O9 -165° | 2.57 |
| 4 | H10-N1-C2-Cl3 -69°; N1-C2-C4-O5 170°; C2-C4-N6-C7 -167°; C4-N6-C7-C8 96°; N6-C7-C8-O9 2° | 3.00 |
| 5 | H10-N1-C2-Cl3 -173°; N1-C2-C4-O5 -152°; C2-C4-N6-C7 174°; C4-N6-C7-C8 -173°; N6-C7-C8-O9 -1° | 4.18 |